## Bonds broken and formed (calculated, gas phase, 298.15 K, bond dissociation enthalpies in kcal/mol, machine-learned potential, ±0.5 kcal/mol)

NCC1CCN=N1 + F → FCC1CCN=N1 + N: ΔH 4.0 kcal/mol
  broken: C-N in NCC1CCN=N1 87.5, F-H in F 136.3
  formed: C-F in FCC1CCN=N1 112.6, N-H in N 107.2